Vibrations (computed, isolated molecules, harmonic)

CCO[C@@H](O)Cc1nnc(C(=O)O)nc1B(O)O, C8H12BN3O6

Vibrational wavenumbers, cm⁻¹: 20, 27, 47, 53, 75, 80, 106, 125, 126, 153, 206, 228, 260, 281, 296, 304, 336, 354, 388, 394, 424, 461, 487, 547, 565, 572, 607, 617, 640, 667, 690, 709, 782, 804, 823, 835, 849, 859, 922, 956, 1024, 1054, 1074, 1084, 1104, 1126, 1139, 1150, 1162, 1175, 1192, 1207, 1238, 1295, 1307, 1329, 1340, 1366, 1388, 1414, 1416, 1443, 1449, 1457, 1477, 1497, 1499, 1509, 1538, 1544, 1569, 1820, 3031, 3052, 3059, 3070, 3090, 3131, 3135, 3137, 3638, 3773, 3808, 3816
Zero-point energy: 596.9 kJ/mol
Entropy at 298.15 K (vibrations below 60 cm^-1 counted as 60): 571.9 J/(mol K)
Rotational constants (GHz): 0.642, 0.246, 0.215

O=C(O)CC(=O)OC(=O)C[N+](=O)[O-], C5H5NO7

Vibrational wavenumbers, cm⁻¹: 26, 35, 47, 68, 88, 100, 141, 206, 251, 292, 347, 420, 463, 506, 541, 558, 599, 608, 662, 700, 708, 813, 852, 920, 948, 973, 1000, 1020, 1154, 1173, 1195, 1218, 1261, 1314, 1379, 1411, 1424, 1441, 1448, 1628, 1815, 1844, 1861, 3092, 3113, 3149, 3187, 3763
Zero-point energy: 309.6 kJ/mol
Entropy at 298.15 K (vibrations below 60 cm^-1 counted as 60): 474.7 J/(mol K)
Rotational constants (GHz): 1.292, 0.540, 0.429

C=CC[C@@H](C=O)C[Si](C)(C)C, C9H18OSi

Vibrational wavenumbers, cm⁻¹: 27, 42, 73, 78, 105, 113, 149, 158, 168, 181, 194, 211, 214, 244, 276, 314, 349, 365, 445, 596, 618, 650, 674, 690, 701, 709, 742, 780, 827, 853, 864, 876, 879, 905, 930, 940, 992, 1015, 1037, 1116, 1133, 1191, 1228, 1269, 1285, 1288, 1289, 1296, 1325, 1345, 1382, 1418, 1448, 1457, 1457, 1459, 1461, 1471, 1472, 1477, 1487, 1695, 1780, 2904, 2982, 3013, 3023, 3026, 3026, 3027, 3074, 3079, 3101, 3103, 3109, 3111, 3112, 3122, 3137, 3147, 3237
Zero-point energy: 649.2 kJ/mol
Entropy at 298.15 K (vibrations below 60 cm^-1 counted as 60): 523.5 J/(mol K)
Rotational constants (GHz): 1.109, 0.625, 0.477

COC(=O)CC(=O)c1cccc(C(C)=O)c1, C12H12O4

Vibrational wavenumbers, cm⁻¹: 23, 33, 50, 58, 91, 121, 137, 157, 175, 184, 194, 263, 289, 341, 369, 401, 424, 433, 440, 506, 540, 587, 605, 649, 664, 702, 709, 797, 835, 848, 873, 931, 960, 970, 979, 1016, 1021, 1048, 1052, 1078, 1106, 1118, 1175, 1180, 1186, 1219, 1255, 1292, 1315, 1331, 1344, 1358, 1400, 1452, 1465, 1478, 1480, 1490, 1498, 1507, 1524, 1628, 1651, 1745, 1751, 1790, 3043, 3069, 3084, 3113, 3147, 3152, 3166, 3188, 3193, 3208, 3212, 3214
Zero-point energy: 574.7 kJ/mol
Entropy at 298.15 K (vibrations below 60 cm^-1 counted as 60): 527.5 J/(mol K)
Rotational constants (GHz): 0.700, 0.396, 0.300

CC(C)(C)/C=C/[C@@H](O)C1CCC1, C11H20O

Vibrational wavenumbers, cm⁻¹: 28, 45, 74, 113, 130, 154, 187, 237, 255, 284, 301, 311, 318, 327, 359, 366, 419, 442, 466, 532, 583, 647, 767, 786, 803, 864, 912, 936, 945, 947, 959, 962, 964, 985, 1004, 1034, 1048, 1051, 1068, 1110, 1123, 1158, 1202, 1219, 1234, 1245, 1256, 1260, 1269, 1282, 1291, 1294, 1313, 1330, 1347, 1377, 1397, 1402, 1427, 1437, 1482, 1486, 1490, 1491, 1494, 1510, 1510, 1518, 1526, 1714, 2984, 3023, 3025, 3032, 3050, 3054, 3062, 3067, 3099, 3102, 3106, 3106, 3108, 3111, 3112, 3114, 3124, 3136, 3156, 3835
Zero-point energy: 760.9 kJ/mol
Entropy at 298.15 K (vibrations below 60 cm^-1 counted as 60): 486.2 J/(mol K)
Rotational constants (GHz): 1.700, 0.420, 0.372

C=CCCC[C@@H](Cl)c1cccs1, C10H13ClS

Vibrational wavenumbers, cm⁻¹: 28, 38, 52, 74, 109, 120, 149, 198, 228, 260, 319, 387, 436, 474, 531, 586, 603, 651, 666, 713, 752, 762, 776, 849, 859, 877, 916, 936, 947, 996, 1021, 1048, 1060, 1069, 1084, 1102, 1134, 1208, 1214, 1229, 1263, 1279, 1300, 1321, 1334, 1346, 1360, 1401, 1408, 1460, 1480, 1488, 1492, 1510, 1580, 1695, 3019, 3028, 3041, 3059, 3076, 3089, 3102, 3137, 3145, 3209, 3226, 3234, 3254
Zero-point energy: 537.1 kJ/mol
Entropy at 298.15 K (vibrations below 60 cm^-1 counted as 60): 482.4 J/(mol K)
Rotational constants (GHz): 0.907, 0.393, 0.312